# Acidities (computed, gas phase, 298.15 K, ±2 kJ/mol)

## CC(C)(C)CC=CC(=O)O

ion formed,atom,deprotonation enthalpy (kJ/mol)
CC(C)(C)CC=CC(=O)[O-],O,1441.1

## O=[N+]([O-])c1cccc(NCC(F)(F)F)c1

ion formed,atom,deprotonation enthalpy (kJ/mol)
O=[N+]([O-])c1cccc([N-]CC(F)(F)F)c1,N,1424.0

## CN(C)c1ncccc1N

ion formed,atom,deprotonation enthalpy (kJ/mol)
CN(C)c1ncccc1[NH-],N,1522.5

## CC(C)C1(N(C)[Si](C)(C)C)CNC(O)C1

ion formed,atom,deprotonation enthalpy (kJ/mol)
CC(C)C1(N(C)[Si](C)(C)C)CNC([O-])C1,O,1519.1
CC(C)C1(N(C)[Si](C)(C)C)C[N-]C(O)C1,N,1559.9

## OCc1cnc2c(n1)CCCO2

ion formed,atom,deprotonation enthalpy (kJ/mol)
[O-]Cc1cnc2c(n1)CCCO2,O,1537.5

## ON=CC1CCSC1

ion formed,atom,deprotonation enthalpy (kJ/mol)
[O-]N=CC1CCSC1,O,1496.0

## CC(=O)CNS(=O)(=O)CC(C)(C)C

ion formed,atom,deprotonation enthalpy (kJ/mol)
CC(=O)C[N-]S(=O)(=O)CC(C)(C)C,N,1414.8
CC(=O)[CH-]NS(=O)(=O)CC(C)(C)C,C,1433.3
[CH2-]C(=O)CNS(=O)(=O)CC(C)(C)C,C,1451.9
CC(=O)CNS(=O)(=O)[CH-]C(C)(C)C,C,1522.5

## NCN=CF

ion formed,atom,deprotonation enthalpy (kJ/mol)
[NH-]CN=CF,N,1597.4

## COCC(N)(C#N)c1ccc(N)cc1

ion formed,atom,deprotonation enthalpy (kJ/mol)
COCC(N)(C#N)c1ccc([NH-])cc1,N,1502.3
COCC([NH-])(C#N)c1ccc(N)cc1,N,1566.2

## NC(=O)C1SCCC1O

ion formed,atom,deprotonation enthalpy (kJ/mol)
[NH-]C(=O)C1SCCC1O,N,1453.3
NC(=O)C1SCCC1[O-],O,1465.9
NC(=O)[C-]1SCCC1O,C,1503.6